**Effects of one substituent (computed, isolated molecules, 298.15 K, machine-learned potential, ±2 kJ/mol)**

**Bond dissociation enthalpy**

substituent: molecule; product; bond dissociation enthalpy (kJ/mol)
methyl: CCC#CCCC; [C]#CCC + [CH2]CC; 520
aminomethyl: CCCC#CCCN; [CH2]CC + [C]#CCCN; 520
tert-butyl: CCCC#CCC(C)(C)C; [CH2]CC + [C]#CCC(C)(C)C; 522
cyclopropyl: CCCC#CCC1CC1; [CH2]CC + [C]#CCC1CC1; 523
acetyl: CCCC#CCC(C)=O; [CH2]CC + [C]#CCC(C)=O; 525
benzyl: CCCC#CCCc1ccccc1; [CH2]CC + [C]#CCCc1ccccc1; 525
methoxycarbonyl: CCCC#CCC(=O)OC; [CH2]CC + [C]#CCC(=O)OC; 527
cyano: CCCC#CCC#N; [CH2]CC + [C]#CCC#N; 530

substituent: molecule; product; bond dissociation enthalpy (kJ/mol)
ethyl: CCN1CCC(CN)CC1; CCN1[CH]CC(CN)CC1 + [H]; 385
methyl: CN1CCC(CN)CC1; CN1[CH]CC(CN)CC1 + [H]; 385
carbamoyl: NCC1CCN(C(N)=O)CC1; NCC1C[CH]N(C(N)=O)CC1 + [H]; 386
isopropyl: CC(C)N1CCC(CN)CC1; CC(C)N1[CH]CC(CN)CC1 + [H]; 387
vinyl: C=CN1CCC(CN)CC1; C=CN1[CH]CC(CN)CC1 + [H]; 395
cyano: N#CN1CCC(CN)CC1; N#CN1[CH]CC(CN)CC1 + [H]; 396
trifluoromethyl: NCC1CCN(C(F)(F)F)CC1; NCC1C[CH]N(C(F)(F)F)CC1 + [H]; 398
acetoxy: CC(=O)ON1CCC(CN)CC1; CC(=O)ON1[CH]CC(CN)CC1 + [H]; 400

**Deprotonation enthalpy**

substituent: molecule; product; deprotonation enthalpy (kJ/mol)
nitro: C#CN1CC([N+](=O)[O-])CC1=O; C#CN1C[C-]([N+](=O)[O-])CC1=O; 1416
formyl: C#CN1CC(C=O)CC1=O; C#CN1C[C-](C=O)CC1=O; 1457
acetyl: C#CN1CC(C(C)=O)CC1=O; C#CN1C[C-](C(C)=O)CC1=O; 1469
carboxy: C#CN1CC(C(=O)O)CC1=O; C#CN1C[C-](C(=O)O)CC1=O; 1473
methylsulfonyl: C#CN1CC(S(C)(=O)=O)CC1=O; C#CN1C[C-](S(C)(=O)=O)CC1=O; 1477
methoxycarbonyl: C#CN1CC(C(=O)OC)CC1=O; C#CN1C[C-](C(=O)OC)CC1=O; 1486
cyano: C#CN1CC(C#N)CC1=O; C#CN1C[C-](C#N)CC1=O; 1493
carbamoyl: C#CN1CC(C(N)=O)CC1=O; C#CN1C[C-](C(N)=O)CC1=O; 1500